# Reaction enthalpies from bond strengths, calculated (isolated molecules, 298.15 K, bond dissociation enthalpies in kcal/mol, from a machine-learned potential, ±0.5 kcal/mol)

COCC=C=O + hydrogen peroxide (OO) → methyl hydroperoxide (COO) + O=C=CCO: ΔH -2.6 kcal/mol
  broken: O-C in COCC=C=O 75.0, O-O in hydrogen peroxide (OO) 50.1
  formed: O-O in methyl hydroperoxide (COO) 44.1, C-O in O=C=CCO 83.6